Calculated positions (Å), displacements from the relaxed shape (Å), forces (eV/Å, ±0.009) and work on the way back, half of force times distance (eV), distorted molecules. Atoms in the order of the SMILES, hydrogens last

## COCOC(=O)/C=C\CC(=O)O

atom x y z dx dy dz Fx Fy Fz work
C1 0.90 -3.01 2.11 0.01 0.04 0.04 -1.25 -3.82 0.21 0.08
O2 -0.01 -2.06 2.04 -0.02 -0.11 -0.26 0.59 7.00 5.04 1.05
C3 -1.12 -1.83 1.40 -0.10 0.06 0.00 6.57 -7.05 -6.26 0.54
O4 -0.62 -1.53 -0.08 -0.07 0.00 -0.16 -1.36 2.05 1.90 0.10
C5 -0.37 -0.14 -0.13 0.00 0.09 0.02 2.15 -9.66 -10.81 0.54
O6 -0.61 0.49 0.73 0.07 -0.15 0.08 -2.16 8.60 8.99 0.36
C7 0.20 0.07 -1.54 -0.04 0.07 -0.07 0.51 -1.28 1.53 0.11
C8 0.25 1.22 -2.21 0.06 0.05 -0.09 -4.53 -0.23 6.98 0.46
C9 -0.57 2.44 -1.70 -0.08 0.01 -0.01 2.42 -2.42 -0.25 0.11
C10 0.41 3.23 -0.92 -0.06 -0.11 0.02 1.21 8.57 -8.29 0.59
O11 0.91 4.30 -1.49 -0.09 0.00 -0.05 -1.67 -3.89 1.39 -0.04
O12 0.75 3.03 0.23 0.04 0.04 -0.10 -1.98 -5.66 6.70 0.49
H13 1.59 -2.96 2.93 -0.03 0.08 0.06 -0.01 0.57 0.67 -0.04
H14 1.40 -3.01 1.23 0.00 -0.06 0.12 2.26 -0.34 -2.82 0.16
H15 0.35 -3.96 2.16 0.01 0.03 0.07 0.45 -0.41 0.19 0.00
H16 -1.76 -1.27 1.82 -0.04 -0.13 0.07 -4.19 4.62 2.54 0.13
H17 -1.33 -2.84 1.24 0.17 0.02 -0.01 -2.96 -1.76 -1.07 0.26
H18 0.65 -0.86 -1.91 -0.08 -0.01 0.00 -0.18 0.76 0.12 0.00
H19 0.71 1.20 -3.03 0.01 -0.01 0.05 3.24 0.60 -6.27 0.14
H20 -0.81 2.82 -2.65 0.01 -0.16 -0.08 -0.84 1.68 -0.45 0.12
H21 -1.38 2.14 -1.08 -0.03 -0.07 -0.02 -0.90 -0.38 0.13 -0.03
H22 0.09 2.18 0.53 -0.11 -0.01 -0.02 2.63 2.45 -0.16 0.16

Sum of the work: 5.28 eV. Energy above the relaxed shape: 5.30 eV

## C#CCC(=O)CC(=O)c1ccc(N)cc1

atom x y z dx dy dz Fx Fy Fz work
C1 -2.53 0.40 -2.60 0.00 0.00 0.00 -0.03 0.10 0.01 0.00
C2 -2.11 -0.72 -2.71 0.00 0.00 0.00 0.04 -0.10 -0.01 0.00
C3 -1.57 -2.07 -2.83 0.00 0.00 0.00 -0.01 0.00 0.00 0.00
C4 -0.07 -2.18 -2.57 0.00 0.00 0.00 -0.01 0.02 0.01 0.00
O5 0.58 -3.05 -3.09 0.00 0.00 0.00 0.00 -0.02 -0.01 0.00
C6 0.56 -1.16 -1.65 0.00 0.00 0.00 -0.01 -0.03 0.00 0.00
C7 -0.06 -1.20 -0.26 0.00 0.00 0.00 0.08 0.07 -0.10 0.00
O8 -0.81 -2.10 0.05 0.00 0.00 0.00 -0.04 -0.03 0.04 0.00
C9 0.31 -0.13 0.70 0.00 0.00 0.00 -0.04 -0.26 -0.32 0.00
C10 1.21 0.89 0.38 0.00 0.00 0.00 -0.03 -0.04 0.00 0.00
C11 1.53 1.87 1.31 0.00 0.00 0.00 0.25 0.26 -0.13 0.00
C12 0.95 1.85 2.58 0.00 0.00 0.00 1.60 1.26 -1.38 0.00
N13 1.22 2.85 3.50 0.00 0.00 0.00 -0.24 -0.21 0.10 0.00
C14 0.09 0.83 2.80 0.05 0.00 -0.10 -2.70 0.17 6.24 0.38
C15 -0.27 -0.14 1.97 0.00 0.00 0.00 0.00 -1.35 -2.26 0.00
H16 -2.91 1.38 -2.50 0.00 0.00 0.00 0.00 0.00 0.00 0.00
H17 -1.76 -2.49 -3.82 0.00 0.00 0.00 0.00 0.00 0.00 0.00
H18 -2.05 -2.72 -2.09 0.00 0.00 0.00 0.01 0.01 0.00 0.00
H19 0.44 -0.17 -2.08 0.00 0.00 0.00 0.00 0.01 0.00 0.00
H20 1.63 -1.38 -1.58 0.00 0.00 0.00 0.01 0.00 0.00 0.00
H21 1.68 0.93 -0.59 0.00 0.00 0.00 0.01 0.00 -0.02 0.00
H22 2.23 2.65 1.06 0.00 0.00 0.00 0.04 0.02 -0.06 0.00
H23 2.09 3.35 3.36 0.00 0.00 0.00 0.02 -0.04 -0.04 0.00
H24 1.05 2.62 4.46 0.00 0.00 0.00 -0.02 -0.01 0.02 0.00
H25 -0.42 0.82 3.88 0.00 0.00 0.00 1.06 0.06 -2.24 0.00
H26 -0.97 -0.93 2.21 0.00 0.00 0.00 0.02 0.12 0.15 0.00

Sum of the work: 0.38 eV. Energy above the relaxed shape: 0.39 eV

## O=C=C/C=C\Cl

atom x y z dx dy dz Fx Fy Fz work
O1 0.58 1.79 -2.61 -0.04 -0.01 -0.08 -0.31 -1.54 3.37 0.12
C2 0.58 1.22 -1.54 -0.05 0.06 0.02 0.21 5.16 -9.40 -0.06
C3 0.66 0.57 -0.52 0.02 0.14 -0.07 -4.23 -5.56 6.80 0.67
C4 -0.66 -0.22 0.11 -0.09 -0.05 0.03 3.43 4.48 -4.56 0.33
C5 -0.65 -0.93 1.16 -0.02 -0.02 -0.02 0.55 -1.64 2.31 0.01
Cl6 0.73 -1.27 2.07 -0.03 -0.01 -0.08 0.88 -0.16 0.51 0.03
H7 1.47 0.35 0.06 -0.12 0.05 0.03 2.21 -0.02 0.93 0.12
H8 -1.51 0.05 -0.44 -0.01 0.06 0.02 -1.41 -0.13 -0.45 0.00
H9 -1.50 -1.40 1.53 0.04 -0.06 -0.02 -1.33 -0.59 0.48 0.01

Sum of the work: 1.25 eV. Energy above the relaxed shape: 1.31 eV